Computed positions (Å), relaxed molecules. Atoms in the order of the SMILES, hydrogens last

23
C9H11NO2
C -3.428 -0.166 1.373
O -2.108 0.332 1.114
C -1.442 -0.333 0.163
O -1.894 -1.273 -0.440
C -0.044 0.208 -0.010
C 0.903 -0.510 0.956
C 2.299 0.091 0.880
C 2.748 0.268 -0.539
C 1.923 0.215 -1.585
C 0.435 -0.007 -1.449
C -0.294 0.883 -2.361
N -0.864 1.602 -3.065
H -4.034 -0.099 0.474
H -3.828 0.466 2.157
H -3.381 -1.203 1.697
H -0.051 1.273 0.224
H 0.510 -0.443 1.971
H 0.937 -1.567 0.684
H 3.007 -0.547 1.411
H 2.320 1.059 1.391
H 3.801 0.446 -0.716
H 2.304 0.335 -2.590
H 0.178 -1.028 -1.741

Bonds of each atom but hydrogen, with their lengths:
C1: O2 1.434, H13 1.086, H14 1.084, H15 1.087
O2: C1 1.434, C3 1.338
C3: O2 1.338, O4 1.205, C5 1.509
O4: C3 1.205
C5: C3 1.509, C6 1.531, C10 1.532, H16 1.090
C6: C5 1.531, C7 1.522, H17 1.090, H18 1.092
C7: C6 1.522, C8 1.499, H19 1.091, H20 1.095
C8: C7 1.499, C9 1.333, H21 1.083
C9: C8 1.333, C10 1.511, H22 1.081
C10: C5 1.532, C9 1.511, C11 1.468, H23 1.093
C11: C10 1.468, N12 1.156
N12: C11 1.156

Double bonds: C3=O4, C8=C9
Triple bond: C11#N12

SMILES: COC(=O)[C@H]1CCC=C[C@@H]1C#N

17
C5H7ClF2O2
O -0.025 1.399 -0.174
C -0.408 0.355 0.287
C -1.841 -0.106 0.271
C -2.540 0.376 -0.971
F -3.860 0.067 -0.892
F -2.041 -0.279 -2.053
O 0.383 -0.532 0.909
C 1.763 -0.149 1.033
C 2.496 -0.447 -0.255
Cl 4.224 -0.095 -0.018
H -1.903 -1.190 0.329
H -2.341 0.316 1.143
H -2.440 1.443 -1.147
H 1.832 0.908 1.278
H 2.154 -0.750 1.848
H 2.138 0.180 -1.065
H 2.406 -1.495 -0.523

Bonds of each atom but hydrogen, with their lengths:
O1: C2 1.204
C2: O1 1.204, C3 1.505, O7 1.341
C3: C2 1.505, C4 1.504, H11 1.087, H12 1.090
C4: C3 1.504, F5 1.358, F6 1.360, H13 1.086
F5: C4 1.358
F6: C4 1.360
O7: C2 1.341, C8 1.438
C8: O7 1.438, C9 1.512, H14 1.087, H15 1.085
C9: C8 1.512, Cl10 1.779, H16 1.085, H17 1.085
Cl10: C9 1.779

Double bond: O1=C2

SMILES: O=C(CC(F)F)OCCCl